Reaction enthalpies from bond strengths, calculated (isolated molecules, 298.15 K, bond dissociation enthalpies in kJ/mol, ±1.9 kJ/mol)

CC(C)CCF + ClCl → Cl + CC(C)(Cl)CCF: ΔH -141.2 kJ/mol
  broken: H-C in CC(C)CCF 402.6, Cl-Cl in ClCl 242.0
  formed: H-Cl in Cl 431.1, C-Cl in CC(C)(Cl)CCF 354.7